Calculated vibrations (isolated molecules, harmonic)

C=CCCOC(=S)COC(F)(F)F, C7H9F3O2S:

Harmonic vibrations (cm^-1): 23, 36, 42, 45, 62, 91, 142, 193, 236, 259, 279, 315, 398, 441, 446, 493, 508, 576, 616, 642, 661, 678, 774, 862, 869, 920, 942, 988, 1010, 1017, 1040, 1081, 1097, 1173, 1192, 1224, 1237, 1261, 1278, 1310, 1322, 1326, 1339, 1365, 1408, 1431, 1460, 1481, 1488, 1507, 1700, 3040, 3057, 3092, 3093, 3114, 3142, 3151, 3151, 3241
Zero-point energy: 100.6 kcal/mol
Entropy at 298.15 K (vibrations below 60 cm^-1 counted as 60): 497.1 J/(mol K)
Rotational constants (GHz): 0.744, 0.596, 0.369

C=CCCOC(C)=S, C6H10OS:

Harmonic vibrations (cm^-1): 43, 62, 92, 97, 174, 204, 257, 345, 403, 455, 533, 550, 673, 742, 848, 878, 941, 968, 1022, 1027, 1039, 1073, 1102, 1164, 1250, 1263, 1283, 1317, 1320, 1368, 1401, 1412, 1460, 1482, 1487, 1487, 1510, 1694, 3040, 3050, 3059, 3091, 3115, 3120, 3142, 3165, 3182, 3236
Zero-point energy: 93.8 kcal/mol
Entropy at 298.15 K (vibrations below 60 cm^-1 counted as 60): 410.5 J/(mol K)
Rotational constants (GHz): 3.539, 0.773, 0.697

C=CCOC(=S)CC#N, C6H7NOS:

Harmonic vibrations (cm^-1): 27, 59, 79, 101, 174, 205, 284, 344, 348, 417, 447, 533, 625, 648, 816, 920, 944, 948, 960, 997, 1020, 1040, 1180, 1203, 1231, 1266, 1304, 1320, 1371, 1398, 1462, 1470, 1499, 1703, 2303, 3055, 3068, 3112, 3150, 3151, 3178, 3246
Zero-point energy: 75.2 kcal/mol
Entropy at 298.15 K (vibrations below 60 cm^-1 counted as 60): 417.9 J/(mol K)
Rotational constants (GHz): 1.664, 0.897, 0.618

C=CCOC(=S)CC(=O)OC, C7H10O3S:

Harmonic vibrations (cm^-1): 19, 39, 65, 75, 97, 144, 160, 175, 209, 270, 295, 357, 363, 444, 544, 585, 609, 642, 729, 816, 913, 929, 949, 956, 996, 1020, 1033, 1057, 1176, 1186, 1193, 1201, 1225, 1267, 1278, 1317, 1341, 1383, 1393, 1456, 1469, 1479, 1497, 1498, 1509, 1702, 1804, 3054, 3068, 3077, 3110, 3146, 3149, 3151, 3176, 3184, 3244
Zero-point energy: 103.2 kcal/mol
Entropy at 298.15 K (vibrations below 60 cm^-1 counted as 60): 472.7 J/(mol K)
Rotational constants (GHz): 1.394, 0.496, 0.398

C=CCOC(=S)CC(C)=O, C7H10O2S:

Harmonic vibrations (cm^-1): 19, 38, 69, 78, 102, 107, 174, 224, 290, 309, 359, 439, 464, 520, 559, 630, 671, 803, 836, 853, 938, 956, 979, 997, 1010, 1022, 1072, 1177, 1185, 1195, 1257, 1266, 1316, 1329, 1363, 1392, 1398, 1452, 1469, 1475, 1486, 1498, 1702, 1785, 3045, 3053, 3054, 3108, 3115, 3125, 3148, 3166, 3175, 3244
Zero-point energy: 99.3 kcal/mol
Entropy at 298.15 K (vibrations below 60 cm^-1 counted as 60): 456.2 J/(mol K)
Rotational constants (GHz): 1.615, 0.641, 0.507

C=CCOC(=S)CC=C, C7H10OS:

Harmonic vibrations (cm^-1): 33, 58, 69, 83, 153, 168, 249, 297, 355, 403, 439, 545, 584, 630, 681, 819, 915, 938, 943, 951, 956, 996, 1018, 1019, 1030, 1115, 1183, 1217, 1237, 1266, 1301, 1319, 1320, 1356, 1387, 1456, 1469, 1476, 1500, 1691, 1702, 3046, 3051, 3106, 3139, 3148, 3150, 3171, 3173, 3241, 3245
Zero-point energy: 96.9 kcal/mol
Entropy at 298.15 K (vibrations below 60 cm^-1 counted as 60): 428.8 J/(mol K)
Rotational constants (GHz): 1.917, 0.761, 0.599